A relaxed molecule, computed positions (Å). Atoms in the order of the SMILES, hydrogens last

| atom | x (Å) | y (Å) | z (Å) |
| --- | --- | --- | --- |
| C1 | -1.28 | -2.28 | 1.49 |
| O2 | -1.29 | -1.04 | 0.75 |
| C3 | -0.22 | -0.86 | -0.02 |
| O4 | 0.65 | -1.68 | -0.17 |
| C5 | -0.24 | 0.49 | -0.71 |
| C6 | 0.09 | 0.29 | -2.20 |
| O7 | 1.42 | -0.14 | -2.41 |
| C8 | 0.76 | 1.45 | -0.07 |
| C9 | 0.45 | 1.76 | 1.37 |
| F10 | 0.67 | 0.66 | 2.15 |
| F11 | 1.28 | 2.74 | 1.82 |
| H12 | -2.20 | -2.27 | 2.07 |
| H13 | -1.25 | -3.12 | 0.81 |
| H14 | -0.41 | -2.31 | 2.14 |
| H15 | -1.25 | 0.89 | -0.64 |
| H16 | -0.63 | -0.42 | -2.63 |
| H17 | -0.02 | 1.24 | -2.71 |
| H18 | 1.54 | -0.92 | -1.86 |
| H19 | 0.74 | 2.39 | -0.62 |
| H20 | 1.77 | 1.05 | -0.12 |
| H21 | -0.58 | 2.08 | 1.55 |

Bonds of each atom but hydrogen, with their lengths:
C1: O2 1.44, H12 1.09, H13 1.08, H14 1.09
O2: C1 1.44, C3 1.33
C3: O2 1.33, O4 1.20, C5 1.52
O4: C3 1.20
C5: C3 1.52, C6 1.54, C8 1.53, H15 1.09
C6: C5 1.54, O7 1.41, H16 1.10, H17 1.08
O7: C6 1.41, H18 0.96
C8: C5 1.53, C9 1.51, H19 1.09, H20 1.09
C9: C8 1.51, F10 1.37, F11 1.36, H21 1.09
F10: C9 1.37
F11: C9 1.36

Double bond: C3=O4

SMILES: COC(=O)[C@H](CO)CC(F)F